**Computed geometry and vibrations (gas phase, Å, at the energy minimum)**

CSC[Si](C)(C)[C@@H]1[C@@H](CCl)CO[C@H]1C#N, C10H18ClNOSSi

Vibrational wavenumbers, cm⁻¹: 13, 28, 37, 57, 66, 88, 102, 109, 135, 147, 150, 168, 174, 179, 184, 196, 208, 231, 275, 290, 323, 356, 434, 492, 563, 595, 630, 678, 685, 709, 718, 737, 760, 773, 796, 801, 825, 858, 865, 880, 930, 938, 974, 977, 983, 995, 1076, 1083, 1086, 1096, 1141, 1161, 1178, 1218, 1250, 1276, 1294, 1298, 1301, 1309, 1350, 1356, 1356, 1374, 1406, 1440, 1455, 1461, 1465, 1470, 1474, 1489, 1497, 1520, 2281, 3009, 3012, 3028, 3029, 3040, 3044, 3051, 3065, 3079, 3080, 3108, 3112, 3114, 3116, 3128, 3145, 3146, 3150
Zero-point energy: 166.9 kcal/mol
Entropy at 298.15 K (vibrations below 60 cm^-1 counted as 60): 608.0 J/(mol K)
Rotational constants (GHz): 0.432, 0.344, 0.248

33
CSC[Si](C)(C)[C@@H]1[C@@H](CCl)CO[C@H]1C#N C10H18ClNOSSi
C -2.65 0.43 -3.29
S -1.24 -0.38 -2.51
C -0.46 1.04 -1.71
Si 1.03 0.51 -0.69
C 1.77 2.01 0.12
C 2.27 -0.36 -1.77
C 0.41 -0.68 0.63
C -0.72 -0.07 1.51
C -2.04 -0.77 1.26
Cl -3.34 -0.01 2.23
C -0.20 -0.24 2.94
O 1.22 -0.25 2.81
C 1.50 -1.03 1.68
C 1.47 -2.47 2.01
N 1.40 -3.60 2.26
H -3.21 -0.33 -3.82
H -3.29 0.89 -2.53
H -2.31 1.19 -3.99
H -0.15 1.76 -2.47
H -1.19 1.53 -1.06
H 2.15 2.70 -0.63
H 1.03 2.55 0.72
H 2.59 1.74 0.78
H 1.83 -1.25 -2.23
H 2.61 0.29 -2.57
H 3.15 -0.67 -1.20
H 0.06 -1.59 0.15
H -0.85 0.99 1.30
H -2.00 -1.81 1.56
H -2.34 -0.70 0.22
H -0.47 0.57 3.60
H -0.55 -1.19 3.36
H 2.52 -0.79 1.36

CSC[Si](C)(C)[C@@H]1C[C@@]1(NN)S(N)(=O)=O, C7H19N3O2S2Si

Vibrational wavenumbers, cm⁻¹: 23, 35, 42, 58, 76, 94, 106, 144, 152, 155, 162, 170, 186, 189, 204, 206, 224, 239, 268, 290, 307, 329, 351, 377, 391, 439, 517, 524, 593, 612, 650, 667, 689, 692, 706, 729, 741, 768, 795, 805, 835, 853, 861, 873, 898, 941, 955, 967, 976, 982, 1071, 1083, 1089, 1096, 1099, 1134, 1158, 1171, 1216, 1283, 1289, 1302, 1343, 1354, 1378, 1393, 1438, 1456, 1463, 1466, 1473, 1474, 1482, 1490, 1495, 1592, 1665, 3014, 3029, 3030, 3040, 3069, 3110, 3111, 3122, 3123, 3128, 3141, 3143, 3153, 3250, 3459, 3470, 3519, 3592, 3629
Zero-point energy: 172.9 kcal/mol
Entropy at 298.15 K (vibrations below 60 cm^-1 counted as 60): 615.2 J/(mol K)
Rotational constants (GHz): 0.663, 0.270, 0.225

34
CSC[Si](C)(C)[C@@H]1C[C@@]1(NN)S(N)(=O)=O C7H19N3O2S2Si
C 2.15 3.84 2.06
S 0.79 2.78 1.54
C 1.40 2.26 -0.07
Si 0.28 0.93 -0.81
C 0.87 0.56 -2.53
C -1.48 1.55 -0.81
C 0.48 -0.55 0.31
C 1.11 -1.84 -0.16
C -0.36 -1.79 0.09
N -1.23 -1.82 -1.04
N -1.22 -3.10 -1.67
S -0.96 -2.59 1.54
N -2.20 -1.58 1.95
O -1.60 -3.82 1.17
O 0.06 -2.57 2.54
H 3.08 3.28 2.11
H 2.27 4.68 1.38
H 1.91 4.22 3.05
H 2.41 1.85 0.04
H 1.45 3.12 -0.74
H 1.93 0.29 -2.54
H 0.31 -0.26 -2.96
H 0.75 1.44 -3.18
H -1.54 2.53 -1.30
H -2.13 0.86 -1.34
H -1.85 1.68 0.21
H 0.67 -0.33 1.36
H 1.71 -2.39 0.55
H 1.38 -1.94 -1.20
H -2.17 -1.56 -0.74
H -1.78 -3.77 -1.15
H -1.61 -2.98 -2.60
H -2.98 -2.12 2.29
H -1.91 -0.88 2.63

CSC[Si](C)(C)[C@@H]1C[C@]1(NN)S(N)(=O)=O, C7H19N3O2S2Si

Vibrational wavenumbers, cm⁻¹: 36, 50, 71, 96, 97, 106, 127, 151, 153, 164, 173, 176, 185, 200, 206, 218, 230, 242, 285, 290, 304, 350, 367, 386, 403, 454, 498, 550, 577, 608, 652, 677, 688, 700, 723, 736, 775, 778, 798, 815, 822, 844, 857, 866, 909, 923, 937, 979, 983, 1006, 1035, 1065, 1097, 1109, 1140, 1153, 1167, 1184, 1234, 1286, 1287, 1293, 1318, 1355, 1372, 1398, 1447, 1461, 1463, 1468, 1474, 1475, 1482, 1490, 1516, 1624, 1678, 3020, 3025, 3030, 3041, 3087, 3105, 3108, 3112, 3131, 3134, 3137, 3138, 3144, 3234, 3366, 3475, 3492, 3584, 3590
Zero-point energy: 173.3 kcal/mol
Entropy at 298.15 K (vibrations below 60 cm^-1 counted as 60): 599.2 J/(mol K)
Rotational constants (GHz): 0.522, 0.360, 0.310

34
CSC[Si](C)(C)[C@@H]1C[C@]1(NN)S(N)(=O)=O C7H19N3O2S2Si
C 1.81 2.78 2.50
S 1.17 1.16 2.03
C 1.74 1.08 0.33
Si 1.34 -0.57 -0.49
C 1.81 -0.46 -2.28
C 2.37 -1.88 0.36
C -0.43 -1.16 -0.27
C -1.29 -1.47 -1.49
C -1.75 -0.49 -0.46
N -2.86 -0.76 0.44
N -2.90 -2.12 0.85
S -1.83 1.21 -0.93
N -1.68 2.07 0.45
O -0.69 1.48 -1.74
O -3.15 1.44 -1.41
H 1.40 3.55 1.85
H 2.89 2.79 2.45
H 1.50 2.97 3.53
H 1.31 1.90 -0.25
H 2.83 1.19 0.32
H 1.22 0.29 -2.80
H 1.67 -1.42 -2.78
H 2.87 -0.20 -2.38
H 2.16 -1.91 1.43
H 2.17 -2.86 -0.06
H 3.44 -1.67 0.24
H -0.52 -1.93 0.50
H -0.96 -1.09 -2.45
H -1.81 -2.42 -1.51
H -3.71 -0.50 -0.05
H -3.56 -2.64 0.29
H -3.22 -2.14 1.81
H -0.84 1.83 0.97
H -2.51 1.95 1.02

CSC[Si](C)(C)[C@@H]1C[C@H]2[C@@H](CC[C@]2(CO)C(=O)C2CCCC2)O1, C18H32O3SSi

Vibrational wavenumbers, cm⁻¹: 14, 22, 29, 37, 39, 50, 54, 71, 86, 99, 108, 140, 148, 154, 158, 167, 178, 190, 197, 201, 206, 212, 230, 246, 262, 288, 308, 321, 333, 340, 400, 418, 447, 510, 536, 545, 561, 570, 604, 642, 646, 679, 694, 709, 714, 726, 737, 754, 766, 782, 794, 814, 818, 832, 844, 849, 862, 882, 906, 910, 928, 937, 939, 960, 964, 971, 973, 975, 981, 1011, 1032, 1038, 1055, 1071, 1084, 1087, 1098, 1109, 1123, 1148, 1155, 1157, 1164, 1181, 1196, 1201, 1223, 1240, 1250, 1260, 1271, 1282, 1284, 1288, 1292, 1299, 1306, 1317, 1326, 1328, 1332, 1344, 1351, 1353, 1356, 1383, 1385, 1391, 1413, 1423, 1439, 1442, 1459, 1463, 1468, 1473, 1474, 1485, 1489, 1491, 1495, 1497, 1503, 1506, 1514, 1515, 1731, 2961, 3012, 3020, 3027, 3030, 3031, 3036, 3040, 3040, 3044, 3047, 3050, 3054, 3055, 3064, 3066, 3076, 3092, 3101, 3106, 3108, 3109, 3111, 3112, 3113, 3114, 3119, 3121, 3124, 3127, 3143, 3788
Zero-point energy: 299.6 kcal/mol
Entropy at 298.15 K (vibrations below 60 cm^-1 counted as 60): 739.3 J/(mol K)
Rotational constants (GHz): 0.311, 0.125, 0.106

55
CSC[Si](C)(C)[C@@H]1C[C@H]2[C@@H](CC[C@]2(CO)C(=O)C2CCCC2)O1 C18H32O3SSi
C -4.00 -0.58 4.28
S -3.83 0.01 2.59
C -2.84 1.49 2.88
Si -2.46 2.36 1.24
C -4.02 3.01 0.47
C -1.24 3.73 1.56
C -1.66 1.09 0.10
C -0.42 0.36 0.68
C 0.45 0.32 -0.56
C 0.17 1.68 -1.15
C 0.92 1.62 -2.46
C 2.26 0.98 -2.00
C 1.98 0.18 -0.67
C 2.69 0.82 0.53
O 4.08 0.94 0.33
C 2.44 -1.25 -0.83
O 3.36 -1.69 -0.16
C 1.73 -2.15 -1.82
C 0.66 -2.99 -1.06
C 0.89 -4.44 -1.52
C 2.40 -4.50 -1.73
C 2.69 -3.18 -2.45
O -1.23 1.80 -1.12
H -4.58 -1.50 4.25
H -4.53 0.15 4.89
H -3.02 -0.79 4.72
H -1.90 1.21 3.36
H -3.38 2.17 3.54
H -3.80 3.43 -0.51
H -4.76 2.22 0.35
H -4.47 3.80 1.08
H -1.68 4.51 2.19
H -0.33 3.37 2.05
H -0.95 4.20 0.62
H -2.39 0.34 -0.22
H -0.70 -0.61 1.09
H 0.06 0.94 1.47
H -0.01 -0.39 -1.26
H 0.62 2.46 -0.52
H 1.08 2.59 -2.94
H 0.39 0.98 -3.16
H 2.68 0.34 -2.78
H 3.01 1.74 -1.78
H 2.32 1.83 0.69
H 2.47 0.23 1.42
H 4.41 0.04 0.30
H 1.26 -1.54 -2.59
H 0.82 -2.92 0.01
H -0.36 -2.64 -1.26
H 0.38 -4.62 -2.46
H 0.52 -5.16 -0.79
H 2.91 -4.50 -0.76
H 2.72 -5.37 -2.29
H 2.45 -3.29 -3.51
H 3.73 -2.88 -2.37

CSC[Si@@](C)(CCn1ncnn1)[C@@H]1CCNC1, C10H21N5SSi

Vibrational wavenumbers, cm⁻¹: 13, 21, 34, 51, 57, 66, 72, 85, 106, 126, 134, 170, 177, 184, 203, 210, 217, 258, 291, 301, 361, 375, 464, 489, 608, 649, 658, 683, 699, 706, 721, 734, 746, 765, 781, 798, 821, 837, 851, 872, 896, 928, 947, 951, 952, 976, 980, 1016, 1020, 1028, 1035, 1050, 1060, 1091, 1110, 1126, 1161, 1165, 1167, 1210, 1224, 1232, 1271, 1286, 1292, 1294, 1302, 1316, 1334, 1348, 1354, 1368, 1369, 1393, 1411, 1439, 1451, 1464, 1468, 1469, 1474, 1490, 1490, 1500, 1501, 1503, 1518, 3013, 3018, 3025, 3031, 3032, 3039, 3040, 3051, 3069, 3076, 3083, 3094, 3109, 3110, 3113, 3119, 3127, 3140, 3143, 3290, 3494
Zero-point energy: 200.2 kcal/mol
Entropy at 298.15 K (vibrations below 60 cm^-1 counted as 60): 619.0 J/(mol K)
Rotational constants (GHz): 0.515, 0.272, 0.208

38
CSC[Si@@](C)(CCn1ncnn1)[C@@H]1CCNC1 C10H21N5SSi
C -2.66 -3.68 1.98
S -1.45 -2.40 2.35
C -1.40 -1.55 0.76
Si -0.16 -0.13 0.79
C -0.57 1.05 2.17
C 1.53 -0.90 1.08
C 2.65 0.06 1.47
N 2.86 1.08 0.46
N 3.31 0.80 -0.76
C 3.30 2.01 -1.31
N 2.87 2.97 -0.47
N 2.59 2.35 0.66
C -0.23 0.74 -0.87
C -1.61 1.35 -1.22
C -1.81 1.02 -2.72
N -0.52 0.54 -3.25
C 0.09 -0.13 -2.10
H -2.77 -4.29 2.88
H -2.33 -4.31 1.16
H -3.62 -3.23 1.74
H -2.40 -1.17 0.53
H -1.13 -2.26 -0.03
H 0.12 1.89 2.18
H -0.52 0.56 3.14
H -1.58 1.45 2.05
H 1.43 -1.63 1.89
H 1.84 -1.47 0.20
H 2.41 0.61 2.38
H 3.59 -0.46 1.61
H 3.61 2.20 -2.33
H 0.50 1.56 -0.85
H -1.61 2.42 -1.04
H -2.43 0.93 -0.63
H -2.53 0.21 -2.83
H -2.17 1.86 -3.31
H 0.05 1.35 -3.47
H -0.37 -1.12 -2.01
H 1.16 -0.27 -2.26

CSC[Si@@](C)(CCn1ncnn1)[C@H]1CCNC1, C10H21N5SSi

Vibrational wavenumbers, cm⁻¹: 22, 27, 40, 45, 49, 55, 71, 77, 105, 125, 148, 153, 182, 191, 208, 212, 221, 234, 274, 311, 354, 384, 458, 504, 607, 650, 663, 666, 695, 714, 722, 734, 737, 779, 792, 801, 811, 828, 849, 866, 891, 926, 943, 949, 954, 976, 982, 1021, 1023, 1025, 1029, 1051, 1057, 1090, 1109, 1127, 1161, 1164, 1172, 1210, 1219, 1230, 1269, 1284, 1294, 1295, 1303, 1314, 1332, 1348, 1354, 1369, 1371, 1391, 1412, 1443, 1447, 1460, 1466, 1470, 1474, 1486, 1490, 1500, 1501, 1505, 1518, 3014, 3017, 3028, 3029, 3031, 3038, 3041, 3053, 3074, 3077, 3084, 3092, 3105, 3111, 3118, 3120, 3130, 3143, 3144, 3294, 3501
Zero-point energy: 200.2 kcal/mol
Entropy at 298.15 K (vibrations below 60 cm^-1 counted as 60): 621.4 J/(mol K)
Rotational constants (GHz): 0.482, 0.264, 0.198

38
CSC[Si@@](C)(CCn1ncnn1)[C@H]1CCNC1 C10H21N5SSi
C -2.01 3.59 1.26
S -0.52 2.61 1.01
C -1.24 1.09 0.36
Si 0.11 -0.15 -0.05
C -0.67 -1.65 -0.85
C 1.35 0.68 -1.20
C 0.77 1.53 -2.32
N -0.10 0.76 -3.20
N -1.41 0.92 -3.25
C -1.74 -0.01 -4.14
N -0.68 -0.69 -4.60
N 0.36 -0.19 -3.98
C 1.00 -0.64 1.52
C 0.09 -1.24 2.61
C 0.92 -2.40 3.22
N 2.28 -2.30 2.69
C 2.10 -1.71 1.37
H -1.70 4.56 1.65
H -2.66 3.11 1.98
H -2.53 3.74 0.32
H -1.92 0.66 1.10
H -1.82 1.32 -0.54
H 0.10 -2.35 -1.19
H -1.32 -2.17 -0.16
H -1.26 -1.37 -1.72
H 2.02 -0.08 -1.62
H 1.98 1.34 -0.58
H 1.56 1.96 -2.94
H 0.16 2.34 -1.92
H -2.75 -0.18 -4.46
H 1.48 0.26 1.93
H -0.17 -0.49 3.36
H -0.85 -1.63 2.21
H 0.51 -3.36 2.90
H 0.93 -2.40 4.31
H 2.80 -1.63 3.26
H 1.77 -2.51 0.69
H 3.04 -1.32 0.98